Computed electron affinities of radicals (gas phase, 298.15 K, from a machine-learned potential, ±2 kJ/mol)

radical	anion	electron affinity (kJ/mol)
C1CCC2[N]C2CC1	C1CCC2[N-]C2CC1	93
C1CCC2[N]C2SC1	C1CCC2[N-]C2SC1	151
C1CCC2[N]CCC2C1	C1CCC2[N-]CCC2C1	71
C1CCC2OCC2[N]C1	C1CCC2OCC2[N-]C1	111
C1CCC2SCC2[N]C1	C1CCC2SCC2[N-]C1	121